# Electron affinities of radicals (computed, isolated molecules, 298.15 K, ±0.6 kcal/mol)

{"radical": "CC(=O)[CH]CC(=O)CC(O)Oc1ccccc1", "anion": "CC(=O)[CH-]CC(=O)CC(O)Oc1ccccc1", "electron_affinity_kcal_per_mol": 49.2}
{"radical": "[CH2]C(=O)CCC(=O)CC(O)Oc1ccccc1", "anion": "[CH2-]C(=O)CCC(=O)CC(O)Oc1ccccc1", "electron_affinity_kcal_per_mol": 60.3}
{"radical": "C#CC1=Cc2cccc(CC)c2[N]1", "anion": "C#Cc1cc2cccc(CC)c2[n-]1", "electron_affinity_kcal_per_mol": 63.2}
{"radical": "CC(=O)C[CH]C(=O)CC(O)Oc1ccccc1", "anion": "CC(=O)C[CH-]C(=O)CC(O)Oc1ccccc1", "electron_affinity_kcal_per_mol": 66.2}
{"radical": "CC(=O)CCC(=O)[CH]C(O)Oc1ccccc1", "anion": "CC(=O)CCC(=O)[CH-]C(O)Oc1ccccc1", "electron_affinity_kcal_per_mol": 68.3}
{"radical": "[C]#Cc1cc2cccc(CC)c2[nH]1", "anion": "[C-]#Cc1cc2cccc(CC)c2[nH]1", "electron_affinity_kcal_per_mol": 71.7}